Geometry, computed (isolated molecules, Å, at the energy minimum)

**O=C1O[C@@H](Cc2ccccc2)C[C@@H]1CO, C12H14O3**

Rotational constants (GHz): 0.862, 0.505, 0.437

29
O=C1O[C@@H](Cc2ccccc2)C[C@@H]1CO
O -1.050 -1.129 -2.488
C -0.151 -0.947 -1.711
O 0.935 -0.214 -2.031
C 1.855 -0.133 -0.920
C 1.807 1.272 -0.325
C 0.488 1.601 0.318
C 0.314 1.472 1.696
C -0.930 1.685 2.280
C -2.018 2.035 1.489
C -1.851 2.187 0.116
C -0.606 1.976 -0.464
C 1.436 -1.261 0.030
C -0.031 -1.496 -0.306
C -0.484 -2.950 -0.263
O -1.855 -3.085 -0.547
H 2.843 -0.304 -1.342
H 2.611 1.347 0.410
H 2.027 1.980 -1.125
H 1.159 1.200 2.317
H -1.048 1.577 3.349
H -2.987 2.195 1.939
H -2.691 2.467 -0.504
H -0.483 2.087 -1.533
H 2.017 -2.159 -0.185
H 1.594 -0.992 1.072
H -0.692 -0.903 0.329
H 0.128 -3.537 -0.959
H -0.326 -3.350 0.738
H -2.010 -2.621 -1.378

**OB(O)c1ccnc(-c2ccc(F)cc2)n1, C10H8BFN2O2**

Rotational constants (GHz): 1.286, 0.253, 0.212

24
OB(O)c1ccnc(-c2ccc(F)cc2)n1
O -3.093 3.359 -1.379
B -2.270 2.683 -0.541
O -2.081 3.072 0.741
C -1.513 1.405 -1.076
C -1.653 0.895 -2.360
C -0.926 -0.247 -2.667
N -0.121 -0.839 -1.790
C -0.036 -0.280 -0.574
C 0.867 -0.927 0.404
C 1.081 -0.356 1.660
C 1.931 -0.956 2.578
C 2.561 -2.134 2.220
F 3.386 -2.719 3.102
C 2.372 -2.730 0.986
C 1.521 -2.117 0.077
N -0.700 0.812 -0.182
H -3.501 4.117 -0.956
H -1.465 2.461 1.163
H -2.303 1.370 -3.079
H -0.988 -0.706 -3.645
H 0.578 0.565 1.912
H 2.111 -0.525 3.551
H 2.885 -3.650 0.751
H 1.355 -2.554 -0.896

**CN(C)CC[C@@H](Cl)CC(=O)O, C7H14ClNO2**

Rotational constants (GHz): 0.991, 0.778, 0.514

25
CN(C)CC[C@@H](Cl)CC(=O)O
C -0.976 -0.911 1.892
N -0.504 0.207 1.078
C -0.668 1.454 1.817
C -1.239 0.262 -0.194
C -0.701 -0.720 -1.232
C 0.414 -0.159 -2.108
Cl -0.266 1.141 -3.155
C 1.615 0.417 -1.368
C 2.357 -0.670 -0.606
O 3.258 -1.296 -1.099
O 1.933 -0.902 0.638
H -0.851 -1.847 1.353
H -0.389 -0.967 2.807
H -2.035 -0.793 2.154
H -0.272 2.282 1.232
H -1.723 1.656 2.043
H -0.119 1.394 2.755
H -1.162 1.275 -0.590
H -2.304 0.075 -0.011
H -0.324 -1.620 -0.741
H -1.510 -1.035 -1.890
H 0.753 -0.926 -2.800
H 2.308 0.831 -2.096
H 1.291 1.215 -0.700
H 1.116 -0.362 0.822